# Proton affinities (calculated, isolated molecules, 298.15 K, machine-learned potential, ±0.5 kcal/mol)

## CC1CCC2(C(F)F)c3[nH]ncc3C2(C#Cc2ncccn2)C1

| ion formed | atom | proton affinity (kcal/mol) |
| --- | --- | --- |
| CC1CCC2(C(F)F)c3[nH]ncc3C2(C#Cc2nccc[nH+]2)C1 | N | 223.7 |
| CC1CCC2(C(F)F)c3[nH][nH+]cc3C2(C#Cc2ncccn2)C1 | N | 219.8 |

## C#Cc1cc(C(F)(F)F)on1

| ion formed | atom | proton affinity (kcal/mol) |
| --- | --- | --- |
| C#Cc1cc(C(F)(F)F)o[nH+]1 | N | 194.3 |

## CC(C)C(N)CCl

| ion formed | atom | proton affinity (kcal/mol) |
| --- | --- | --- |
| CC(C)C([NH3+])CCl | N | 219.9 |

## CNc1[nH]nnc1Cl

| ion formed | atom | proton affinity (kcal/mol) |
| --- | --- | --- |
| CNc1[nH]n[nH+]c1Cl | N | 218.3 |
| CNc1[nH][nH+]nc1Cl | N | 213.2 |
| C[NH2+]c1[nH]nnc1Cl | N | 195.9 |

## CS(=O)(=O)C1CCOCN1

| ion formed | atom | proton affinity (kcal/mol) |
| --- | --- | --- |
| CS(=O)(=O)C1CCOC[NH2+]1 | N | 212.1 |

## O=CC(O)C(=O)OCCc1ccccc1

| ion formed | atom | proton affinity (kcal/mol) |
| --- | --- | --- |
| O=CC(O)C(=[OH+])OCCc1ccccc1 | O | 204.3 |
| O=C(OCCc1ccccc1)C(O)C=[OH+] | O | 198.9 |
| O=CC([OH2+])C(=O)OCCc1ccccc1 | O | 196.3 |